Calculated reaction energies (gas phase, 298.15 K, machine-learned potential, ±0.03 eV):

{"reaction": "CC(=O)C1CNC1=O + CN = CN=C(C)C1CNC1=O + O", "type": "imine formation with methylamine", "heat_of_reaction_ev": -0.029, "delta_g_ev": 0.005}
{"reaction": "CC(=O)CC1C(=O)NC1c1ccc(F)cc1 + NO = CC(CC1C(=O)NC1c1ccc(F)cc1)=NO + O", "type": "oxime formation", "heat_of_reaction_ev": -0.434, "delta_g_ev": -0.369}
{"reaction": "CC(=O)CC1CC(=O)N1 + CN = CN=C(C)CC1CC(=O)N1 + O", "type": "imine formation with methylamine", "heat_of_reaction_ev": 0.021, "delta_g_ev": 0.063}
{"reaction": "CC(=O)CC1NC(=O)C1c1ccco1 + O = CC(O)(O)CC1NC(=O)C1c1ccco1", "type": "hydration of the carbonyl group", "heat_of_reaction_ev": -0.159, "delta_g_ev": 0.376}
{"reaction": "CC(=O)NC1C(=O)NC1S + C = CC + O=CNC1C(=O)NC1S", "type": "exchange of groups with methane", "heat_of_reaction_ev": 0.415, "delta_g_ev": 0.404}
{"reaction": "CC(=O)NC1CC(=O)N1 + C = CC + O=CNC1CC(=O)N1", "type": "exchange of groups with methane", "heat_of_reaction_ev": 0.404, "delta_g_ev": 0.397}
{"reaction": "CC(=O)NC1CNC1=O + ClCl = O=C(CCl)NC1CNC1=O + Cl", "type": "chlorination of a saturated carbon", "heat_of_reaction_ev": -1.137, "delta_g_ev": -1.091}
{"reaction": "CC(=O)OC1C(=O)NC1c1ccc(N)cc1 + O[N+](=O)[O-] = CC(=O)OC1C(=O)NC1c1ccc(N)c([N+](=O)[O-])c1 + O", "type": "nitration of the aromatic ring with nitric acid", "heat_of_reaction_ev": -1.368, "delta_g_ev": -1.295}